## Enthalpies of isomers (computed, isolated molecules, 298.15 K)

### C8H11ClO2 (±0.02 eV)

isomer	ΔH relative to the lowest isomer listed (eV)
OC[C@@H](Cl)CCc1ccco1	0.000
C#CC[C@@H](Cl)CCCC(=O)O	0.315

### C9H18O3S (±0.01 eV)

isomer	ΔH relative to the lowest isomer listed (eV)
C[C@@H]1C[C@H](S(C)(=O)=O)CCCCO1	0.022
C[C@@H]1C[C@@H](S(C)(=O)=O)CCCCO1	0.000

### C7H13O2PS (±0.009 eV)

isomer	ΔH relative to the lowest isomer listed (eV)
CSCOC(=O)/C=C/P(C)C	0.000
CSCOC(=O)/C=C\P(C)C	0.066

### C13H11F3 (±0.011 eV)

isomer	ΔH relative to the lowest isomer listed (eV)
CC#C/C(C)=C/c1ccc(C(F)(F)F)cc1	0.074
CC#C/C(C)=C\c1ccc(C(F)(F)F)cc1	0.000

### C8H13NO4 (±0.01 eV)

isomer	ΔH relative to the lowest isomer listed (eV)
COC(=O)[C@@H]1CO[C@H](NC(C)=O)C1	0.000
COC(=O)[C@@H]1CO[C@@H](NC(C)=O)C1	0.099

### C10H13BO2 (±0.01 eV)

isomer	ΔH relative to the lowest isomer listed (eV)
Cc1ccc(/C=C/CB(O)O)cc1	0.000
Cc1ccc(/C=C\CB(O)O)cc1	0.059

### C11H19F3N5O2PS2 (±0.015 eV)

isomer	ΔH relative to the lowest isomer listed (eV)
CSC[P@@](c1c(S)nn(C(F)(F)F)c1CO)[C@H](C(=O)NN)N(C)C	0.000
CSC[P@@](c1c(S)nn(C(F)(F)F)c1CO)[C@@H](C(=O)NN)N(C)C	0.058

### C9H10O3 (±0.02 eV)

isomer	ΔH relative to the lowest isomer listed (eV)
O=C(Cc1ccccc1)C(O)O	0.256
C[C@@H](Oc1ccccc1)C(=O)O	0.000
O=C[C@@H](Cc1ccco1)[C@@H]1CO1	2.412
O=CCC(O)(O)c1ccccc1	0.247
O=Cc1ccc(CCO)c(O)c1	0.345
COC(=O)c1cccc(CO)c1	0.135
COC(=O)COc1ccccc1	0.594
COc1ccc([C@@H]2COO2)cc1	4.309
C#CCOC(=O)/C=C\CC(C)=O	2.468
C#CC[C@@H]1C(=O)OC[C@H]1C(C)=O	1.691
C#CCCC(=O)/C=C/C(=O)OC	2.419
CC(=O)c1cccc(OCO)c1	0.493